## Calculated proton affinities (isolated molecules, 298.15 K, machine-learned potential, ±2 kJ/mol)

### CCC1C=N1

ion formed	atom	proton affinity (kJ/mol)
CCC1C=[NH+]1	N	835

### CC(=O)CC(O)C(O)Cc1ccc(C)cc1

ion formed	atom	proton affinity (kJ/mol)
CC(=[OH+])CC(O)C(O)Cc1ccc(C)cc1	O	893
CC(=O)CC([OH2+])C(O)Cc1ccc(C)cc1	O	888

### COC(=O)N1CCN(C(C)=O)CC1

ion formed	atom	proton affinity (kJ/mol)
COC(=O)N1CCN(C(C)=[OH+])CC1	O	910
COC(=[OH+])N1CCN(C(C)=O)CC1	O	868
C[OH+]C(=O)N1CCN(C(C)=O)CC1	O	754

### COC(=O)N1CCC(C#N)CC1

ion formed	atom	proton affinity (kJ/mol)
COC(=[OH+])N1CCC(C#N)CC1	O	866
COC(=O)N1CCC(C#[NH+])CC1	N	802
C[OH+]C(=O)N1CCC(C#N)CC1	O	791

### N#CCNC[N+](=O)[O-]

ion formed	atom	proton affinity (kJ/mol)
N#CC[NH2+]C[N+](=O)[O-]	N	788
[NH+]#CCNC[N+](=O)[O-]	N	761